# Dissociation curves, computed (isolated molecules, molecules kept rigid in the shapes that they have in contact, zero with the same shapes far apart, ±0.004 eV)

## CSC (dimethyl sulfide) and c1cc[nH]c1 (pyrrole), S···H

{"distance_angstrom": 2.07, "interaction_energy_ev": -0.103}
{"distance_angstrom": 2.27, "interaction_energy_ev": -0.224}
{"distance_angstrom": 2.47, "interaction_energy_ev": -0.251}
{"distance_angstrom": 2.67, "interaction_energy_ev": -0.237}
{"distance_angstrom": 2.87, "interaction_energy_ev": -0.206}
{"distance_angstrom": 3.17, "interaction_energy_ev": -0.157}
{"distance_angstrom": 3.47, "interaction_energy_ev": -0.116}
{"distance_angstrom": 3.97, "interaction_energy_ev": -0.069}
{"distance_angstrom": 4.47, "interaction_energy_ev": -0.043}
{"distance_angstrom": 5.47, "interaction_energy_ev": -0.018}
{"distance_angstrom": 6.47, "interaction_energy_ev": -0.009}
{"distance_angstrom": 8.47, "interaction_energy_ev": -0.003}

## C[P@@H]C(N)=O and c1ccccc1 (benzene), N···C

{"distance_angstrom": 3.07, "interaction_energy_ev": -0.105}
{"distance_angstrom": 3.27, "interaction_energy_ev": -0.178}
{"distance_angstrom": 3.47, "interaction_energy_ev": -0.194}
{"distance_angstrom": 3.67, "interaction_energy_ev": -0.184}
{"distance_angstrom": 3.87, "interaction_energy_ev": -0.163}
{"distance_angstrom": 4.17, "interaction_energy_ev": -0.128}
{"distance_angstrom": 4.47, "interaction_energy_ev": -0.096}
{"distance_angstrom": 4.97, "interaction_energy_ev": -0.058}
{"distance_angstrom": 5.47, "interaction_energy_ev": -0.035}
{"distance_angstrom": 6.47, "interaction_energy_ev": -0.012}
{"distance_angstrom": 7.47, "interaction_energy_ev": -0.005}
{"distance_angstrom": 9.47, "interaction_energy_ev": 0.000}

## C[S@@](=O)CN and Br (hydrogen bromide), O···Br

{"distance_angstrom": 2.68, "interaction_energy_ev": -0.188}
{"distance_angstrom": 2.88, "interaction_energy_ev": -0.449}
{"distance_angstrom": 3.08, "interaction_energy_ev": -0.503}
{"distance_angstrom": 3.28, "interaction_energy_ev": -0.474}
{"distance_angstrom": 3.48, "interaction_energy_ev": -0.413}
{"distance_angstrom": 3.78, "interaction_energy_ev": -0.312}
{"distance_angstrom": 4.08, "interaction_energy_ev": -0.225}
{"distance_angstrom": 4.58, "interaction_energy_ev": -0.126}
{"distance_angstrom": 5.08, "interaction_energy_ev": -0.071}
{"distance_angstrom": 6.08, "interaction_energy_ev": -0.023}
{"distance_angstrom": 7.08, "interaction_energy_ev": -0.009}
{"distance_angstrom": 9.08, "interaction_energy_ev": -0.002}

## CC#CCBr and Cc1ccccc1 (toluene), Br···H

{"distance_angstrom": 2.70, "interaction_energy_ev": -0.164}
{"distance_angstrom": 2.90, "interaction_energy_ev": -0.208}
{"distance_angstrom": 3.10, "interaction_energy_ev": -0.219}
{"distance_angstrom": 3.30, "interaction_energy_ev": -0.213}
{"distance_angstrom": 3.50, "interaction_energy_ev": -0.198}
{"distance_angstrom": 3.80, "interaction_energy_ev": -0.171}
{"distance_angstrom": 4.10, "interaction_energy_ev": -0.144}
{"distance_angstrom": 4.60, "interaction_energy_ev": -0.105}
{"distance_angstrom": 5.10, "interaction_energy_ev": -0.075}
{"distance_angstrom": 6.10, "interaction_energy_ev": -0.034}
{"distance_angstrom": 7.10, "interaction_energy_ev": -0.016}
{"distance_angstrom": 9.10, "interaction_energy_ev": -0.004}

## OC(O)CS and C1CCOC1 (tetrahydrofuran), H···O

{"distance_angstrom": 1.40, "interaction_energy_ev": -0.080}
{"distance_angstrom": 1.60, "interaction_energy_ev": -0.350}
{"distance_angstrom": 1.80, "interaction_energy_ev": -0.407}
{"distance_angstrom": 2.00, "interaction_energy_ev": -0.378}
{"distance_angstrom": 2.20, "interaction_energy_ev": -0.322}
{"distance_angstrom": 2.50, "interaction_energy_ev": -0.236}
{"distance_angstrom": 2.80, "interaction_energy_ev": -0.168}
{"distance_angstrom": 3.30, "interaction_energy_ev": -0.095}
{"distance_angstrom": 3.80, "interaction_energy_ev": -0.056}
{"distance_angstrom": 4.80, "interaction_energy_ev": -0.022}
{"distance_angstrom": 5.80, "interaction_energy_ev": -0.010}
{"distance_angstrom": 7.80, "interaction_energy_ev": -0.003}

## N[C@@](O)(S)CF and CN(C)C (trimethylamine), H···N

{"distance_angstrom": 1.35, "interaction_energy_ev": -0.143}
{"distance_angstrom": 1.55, "interaction_energy_ev": -0.478}
{"distance_angstrom": 1.75, "interaction_energy_ev": -0.549}
{"distance_angstrom": 1.95, "interaction_energy_ev": -0.511}
{"distance_angstrom": 2.15, "interaction_energy_ev": -0.436}
{"distance_angstrom": 2.45, "interaction_energy_ev": -0.319}
{"distance_angstrom": 2.75, "interaction_energy_ev": -0.223}
{"distance_angstrom": 3.25, "interaction_energy_ev": -0.121}
{"distance_angstrom": 3.75, "interaction_energy_ev": -0.067}
{"distance_angstrom": 4.75, "interaction_energy_ev": -0.024}
{"distance_angstrom": 5.75, "interaction_energy_ev": -0.009}
{"distance_angstrom": 7.75, "interaction_energy_ev": -0.002}